## Computed effects of one substituent (gas phase, 298.15 K, ±2 kJ/mol)

### Bond dissociation enthalpy

substituent,molecule,product,bond dissociation enthalpy (kJ/mol)
ethyl,CCC(Cl)c1ccccc1,CCC(Cl)c1[c]cccc1 + [H],472
4-cyanophenyl,N#Cc1ccc(C(Cl)c2ccccc2)cc1,N#Cc1ccc(C(Cl)c2[c]cccc2)cc1 + [H],473
cyclopropyl,ClC(c1ccccc1)C1CC1,ClC(c1[c]cccc1)C1CC1 + [H],473
dimethylphosphino,CP(C)C(Cl)c1ccccc1,CP(C)C(Cl)c1[c]cccc1 + [H],474
hydroxy,OC(Cl)c1ccccc1,OC(Cl)c1[c]cccc1 + [H],476
fluoro,FC(Cl)c1ccccc1,FC(Cl)c1[c]cccc1 + [H],478

### Proton affinity

substituent,molecule,product,proton affinity (kJ/mol)
H,O=C(O)c1ccncn1,O=C(O)c1ccnc[nH+]1,875
ethynyl,C#Cc1nccc(C(=O)O)n1,C#Cc1nccc(C(=O)O)[nH+]1,884
acetyl,CC(=O)c1nccc(C(=O)O)n1,CC(=O)c1nccc(C(=O)O)[nH+]1,894
methoxycarbonyl,COC(=O)c1nccc(C(=O)O)n1,COC(=O)c1nccc(C(=O)O)[nH+]1,895
carbamoyl,NC(=O)c1nccc(C(=O)O)n1,NC(=O)c1nccc(C(=O)O)[nH+]1,899
acetoxy,CC(=O)Oc1nccc(C(=O)O)n1,CC(=O)Oc1nccc(C(=O)O)[nH+]1,899
cyclopropyl,O=C(O)c1ccnc(C2CC2)n1,O=C(O)c1ccnc(C2CC2)[nH+]1,903
methoxy,COc1nccc(C(=O)O)n1,COc1nccc(C(=O)O)[nH+]1,905
isopropyl,CC(C)c1nccc(C(=O)O)n1,CC(C)c1nccc(C(=O)O)[nH+]1,908
4-methylphenyl,Cc1ccc(-c2nccc(C(=O)O)n2)cc1,Cc1ccc(-c2nccc(C(=O)O)[nH+]2)cc1,920
benzyl,O=C(O)c1ccnc(Cc2ccccc2)n1,O=C(O)c1ccnc(Cc2ccccc2)[nH+]1,922
2-hydroxyethyl,O=C(O)c1ccnc(CCO)n1,O=C(O)c1ccnc(CCO)[nH+]1,926

substituent,molecule,product,proton affinity (kJ/mol)
hydroxy,CC(C)CC(=O)OCO,CC(C)CC(=O)[OH+]CO,756
methyl,CCOC(=O)CC(C)C,CC[OH+]C(=O)CC(C)C,772
vinyl,C=CCOC(=O)CC(C)C,C=CC[OH+]C(=O)CC(C)C,777
methylthio,CSCOC(=O)CC(C)C,CSC[OH+]C(=O)CC(C)C,778
phenoxy,CC(C)CC(=O)OCOc1ccccc1,CC(C)CC(=O)[OH+]COc1ccccc1,779
tert-butyl,CC(C)CC(=O)OCC(C)(C)C,CC(C)CC(=O)[OH+]CC(C)(C)C,785
cyclopropyl,CC(C)CC(=O)OCC1CC1,CC(C)CC(=O)[OH+]CC1CC1,786
hydroxymethyl,CC(C)CC(=O)OCCO,CC(C)CC(=O)[OH+]CCO,791
phenyl,CC(C)CC(=O)OCc1ccccc1,CC(C)CC(=O)[OH+]Cc1ccccc1,791
methoxycarbonyl,COC(=O)COC(=O)CC(C)C,COC(=O)C[OH+]C(=O)CC(C)C,792
acetyl,CC(=O)COC(=O)CC(C)C,CC(=O)C[OH+]C(=O)CC(C)C,798
benzyl,CC(C)CC(=O)OCCc1ccccc1,CC(C)CC(=O)[OH+]CCc1ccccc1,805